Tautomeric equilibria, calculated (isolated molecules, 298.15 K, machine-learned potential, ±0.018 eV):

{"tautomer_a": "CSC1CCCC1C(=O)O", "tautomer_b": "CSC1CCCC1=C(O)O", "delta_h_a_to_b_ev": 0.828, "delta_g_a_to_b_ev": 0.840, "b_at_equilibrium": "<1"}
{"tautomer_a": "NC(O)C(=O)OCC=O", "tautomer_b": "NC(O)=C(O)OCC=O", "delta_h_a_to_b_ev": 0.974, "delta_g_a_to_b_ev": 1.014, "b_at_equilibrium": "<1"}
{"tautomer_a": "NC(O)C(=O)OCC=O", "tautomer_b": "N=C(O)C(O)OCC=O", "delta_h_a_to_b_ev": 0.451, "delta_g_a_to_b_ev": 0.471, "b_at_equilibrium": "<1"}
{"tautomer_a": "NC(O)C(=O)OCC=O", "tautomer_b": "NC(O)C(=O)OC=CO", "delta_h_a_to_b_ev": 0.321, "delta_g_a_to_b_ev": 0.355, "b_at_equilibrium": "<1"}
{"tautomer_a": "NC(O)C(=O)OCC=O", "tautomer_b": "NC(O)=C(O)OC=CO", "delta_h_a_to_b_ev": 1.338, "delta_g_a_to_b_ev": 1.342, "b_at_equilibrium": "<1"}
{"tautomer_a": "O=CNC(=S)NCCO", "tautomer_b": "O=CNC(S)=NCCO", "delta_h_a_to_b_ev": 0.561, "delta_g_a_to_b_ev": 0.552, "b_at_equilibrium": "<1"}
{"tautomer_a": "O=CNC(=S)NCCO", "tautomer_b": "O=CN=C(S)NCCO", "delta_h_a_to_b_ev": 0.598, "delta_g_a_to_b_ev": 0.569, "b_at_equilibrium": "<1"}
{"tautomer_a": "O=CNC(=S)NCCO", "tautomer_b": "OC=NC(=S)NCCO", "delta_h_a_to_b_ev": 0.449, "delta_g_a_to_b_ev": 0.472, "b_at_equilibrium": "<1"}
{"tautomer_a": "O=CNC(=S)NCCO", "tautomer_b": "OC=NC(S)=NCCO", "delta_h_a_to_b_ev": 1.007, "delta_g_a_to_b_ev": 0.980, "b_at_equilibrium": "<1"}
{"tautomer_a": "COOCC(=O)CO", "tautomer_b": "COOCC(O)C=O", "delta_h_a_to_b_ev": 0.123, "delta_g_a_to_b_ev": 0.134, "b_at_equilibrium": "<1"}
{"tautomer_a": "COOCC(=O)CO", "tautomer_b": "COOCC(O)=CO", "delta_h_a_to_b_ev": 0.305, "delta_g_a_to_b_ev": 0.328, "b_at_equilibrium": "<1"}
{"tautomer_a": "COOCC(=O)CO", "tautomer_b": "COOC=C(O)CO", "delta_h_a_to_b_ev": 0.437, "delta_g_a_to_b_ev": 0.423, "b_at_equilibrium": "<1"}